**Vibrations, computed (isolated molecules, harmonic)**

C#CC/C=C/O[C@H](F)C=C, C8H9FO

Harmonic vibrations (cm^-1): 40, 73, 90, 109, 144, 189, 273, 290, 309, 326, 381, 410, 556, 612, 645, 656, 682, 729, 796, 888, 932, 962, 962, 970, 1010, 1027, 1062, 1086, 1200, 1220, 1243, 1310, 1317, 1350, 1373, 1380, 1381, 1481, 1482, 1707, 1720, 2179, 3035, 3060, 3065, 3152, 3192, 3202, 3225, 3247, 3464
Zero-point energy: 93.2 kcal/mol
Entropy at 298.15 K (vibrations below 60 cm^-1 counted as 60): 429.9 J/(mol K)
Rotational constants (GHz): 3.657, 0.536, 0.503

C#CC/C=C\O[C@H](F)C=C, C8H9FO

Harmonic vibrations (cm^-1): 17, 30, 63, 100, 122, 171, 227, 311, 320, 365, 408, 474, 530, 579, 644, 652, 676, 723, 748, 924, 932, 936, 964, 965, 1008, 1013, 1042, 1116, 1175, 1211, 1242, 1277, 1310, 1329, 1365, 1379, 1436, 1478, 1483, 1706, 1733, 2177, 3041, 3059, 3105, 3153, 3190, 3191, 3214, 3249, 3464
Zero-point energy: 93.0 kcal/mol
Entropy at 298.15 K (vibrations below 60 cm^-1 counted as 60): 438.0 J/(mol K)
Rotational constants (GHz): 2.746, 0.540, 0.476

C#CC/C=C/O[C@H](O)C=C, C8H10O2

Harmonic vibrations (cm^-1): 43, 76, 88, 120, 159, 192, 269, 291, 318, 329, 338, 380, 503, 546, 604, 643, 653, 686, 728, 794, 887, 943, 961, 964, 971, 1004, 1024, 1040, 1072, 1158, 1201, 1242, 1302, 1311, 1316, 1348, 1371, 1381, 1442, 1460, 1482, 1697, 1717, 2178, 3033, 3044, 3062, 3157, 3188, 3206, 3215, 3251, 3464, 3806
Zero-point energy: 101.0 kcal/mol
Entropy at 298.15 K (vibrations below 60 cm^-1 counted as 60): 431.4 J/(mol K)
Rotational constants (GHz): 4.525, 0.524, 0.486

C=C[C@H](Br)O/C=C/C(C)(C)C, C9H15BrO

Harmonic vibrations (cm^-1): 33, 46, 89, 103, 136, 184, 208, 239, 253, 285, 291, 312, 328, 336, 352, 409, 474, 484, 527, 561, 659, 732, 805, 833, 944, 951, 956, 959, 961, 967, 984, 1006, 1014, 1052, 1058, 1141, 1173, 1222, 1246, 1263, 1312, 1321, 1339, 1377, 1396, 1399, 1404, 1428, 1452, 1486, 1491, 1495, 1510, 1511, 1527, 1689, 1708, 3024, 3027, 3032, 3087, 3101, 3104, 3106, 3109, 3110, 3114, 3167, 3169, 3194, 3233, 3264
Zero-point energy: 139.0 kcal/mol
Entropy at 298.15 K (vibrations below 60 cm^-1 counted as 60): 480.0 J/(mol K)
Rotational constants (GHz): 1.239, 0.407, 0.338

C=C[C@H](Br)O/C=C\C(C)(C)C, C9H15BrO

Harmonic vibrations (cm^-1): 3, 41, 77, 92, 103, 198, 219, 226, 261, 267, 286, 294, 309, 362, 376, 390, 435, 521, 567, 605, 694, 729, 736, 787, 922, 925, 950, 953, 955, 964, 991, 1010, 1020, 1058, 1065, 1113, 1160, 1244, 1248, 1250, 1278, 1306, 1321, 1391, 1397, 1400, 1422, 1441, 1455, 1484, 1494, 1495, 1507, 1511, 1527, 1690, 1716, 3025, 3030, 3034, 3078, 3101, 3104, 3104, 3110, 3125, 3131, 3165, 3166, 3188, 3195, 3262
Zero-point energy: 138.8 kcal/mol
Entropy at 298.15 K (vibrations below 60 cm^-1 counted as 60): 483.8 J/(mol K)
Rotational constants (GHz): 1.289, 0.409, 0.352

C=C[C@H](Br)O/C=C/[C@H]1CO1, C7H9BrO2

Harmonic vibrations (cm^-1): 43, 67, 84, 104, 144, 197, 216, 268, 305, 342, 418, 478, 529, 576, 666, 736, 816, 842, 876, 954, 956, 958, 971, 1008, 1013, 1096, 1143, 1153, 1164, 1186, 1207, 1238, 1283, 1296, 1322, 1369, 1397, 1446, 1454, 1531, 1690, 1714, 3090, 3110, 3136, 3168, 3195, 3203, 3206, 3210, 3264
Zero-point energy: 92.7 kcal/mol
Entropy at 298.15 K (vibrations below 60 cm^-1 counted as 60): 440.2 J/(mol K)
Rotational constants (GHz): 1.519, 0.477, 0.385